**Conformers of C[Si](C)(C)[C@@]1(B(O)O)COCC[C@H]1Br (calculated, gas phase, atoms numbered as in the SMILES, hydrogens last, from a machine-learned potential, ±0.1 kcal/mol)**

conformer: shape | energy above the lowest (kcal/mol)
1: C1-Si2-C5-B6 -154°; Si2-C5-B6-O7 -54°; C5-B6-O7-H24 -177°; C5-B6-O8-H25 12°; Si2 on C5 equatorial; B6 on C5 axial; Br14 on C13 axial; hydrogen bond O8-H···O10 1.96 Å | 0.00
2: C1-Si2-C5-B6 -83°; Si2-C5-B6-O7 79°; C5-B6-O7-H24 -178°; C5-B6-O8-H25 5°; Si2 on C5 axial; B6 on C5 equatorial; Br14 on C13 equatorial | 2.64